Relaxed molecules: calculated positions (Å); atoms in the order of the SMILES, hydrogens last

C=C[C@@H](N)OC/C=C\c1cccs1:

C1: at (-0.746, 1.319, -1.536)
C2: at (-1.029, 0.118, -2.035)
C3: at (-1.426, -1.059, -1.200)
N4: at (-2.623, -1.651, -1.711)
O5: at (-0.369, -2.038, -1.209)
C6: at (0.748, -1.659, -0.415)
C7: at (0.442, -1.851, 1.038)
C8: at (0.430, -0.908, 1.990)
C9: at (0.798, 0.496, 1.808)
C10: at (1.851, 1.055, 1.127)
C11: at (1.851, 2.474, 1.165)
C12: at (0.801, 2.977, 1.880)
S13: at (-0.184, 1.730, 2.512)
H14: at (-0.447, 2.137, -2.178)
H15: at (-0.813, 1.518, -0.473)
H16: at (-0.950, -0.071, -3.100)
H17: at (-1.600, -0.743, -0.168)
H18: at (-2.858, -2.472, -1.170)
H19: at (-2.477, -1.951, -2.666)
H20: at (1.034, -0.628, -0.631)
H21: at (1.563, -2.312, -0.724)
H22: at (0.136, -2.854, 1.314)
H23: at (0.100, -1.188, 2.983)
H24: at (2.611, 0.463, 0.642)
H25: at (2.598, 3.092, 0.692)
H26: at (0.558, 4.008, 2.071)

Double bonds: C1=C2, C7=C8
Aromatic bonds: C9:C10, C9:S13, C10:C11, C11:C12, C12:S13

Angles: C1–C2–C3 124°, C2–C3–N4 110°, C2–C3–O5 110°, N4–C3–O5 109°, C3–O5–C6 113°, O5–C6–C7 110°, C6–C7–C8 127°, C7–C8–C9 126°, C8–C9–C10 130°, C8–C9–S13 119°, C10–C9–S13 110°, C9–C10–C11 113°, C10–C11–C12 112°, C11–C12–S13 112°, C9–S13–C12 92°

C3 [C@@H]: H17, N4, O5 clockwise seen from C2
C7=C8 Z: C6 and C9 on the same side

N#Cc1cnn[nH]1:

N1: at (2.320, -1.666, 0.613)
C2: at (1.385, -1.023, 0.386)
C3: at (0.245, -0.231, 0.104)
C4: at (-1.065, -0.301, 0.514)
N5: at (-1.747, 0.720, -0.061)
N6: at (-0.932, 1.416, -0.802)
N7: at (0.274, 0.853, -0.711)
H8: at (-1.532, -1.011, 1.169)
H9: at (1.053, 1.244, -1.212)

Triple bond: N1#C2
Aromatic bonds: C3:C4, C3:N7, C4:N5, N5:N6, N6:N7

Angles: N1–C2–C3 180°, C2–C3–C4 133°, C2–C3–N7 123°, C4–C3–N7 104°, C3–C4–N5 108°, C4–N5–N6 109°, N5–N6–N7 108°, C3–N7–N6 111°

O=C(C[N+](=O)[O-])OO[N+](=O)[O-]:

O1: at (1.177, 0.653, -0.147)
C2: at (0.115, 0.159, -0.318)
C3: at (-0.198, -1.274, -0.678)
N4: at (1.085, -1.986, -0.916)
O5: at (1.576, -2.566, 0.036)
O6: at (1.546, -1.916, -2.041)
O7: at (-1.100, 0.805, -0.198)
O8: at (-0.902, 2.164, 0.094)
N9: at (-0.652, 2.301, 1.573)
O10: at (-0.639, 1.295, 2.203)
O11: at (-0.511, 3.447, 1.839)
H12: at (-0.710, -1.762, 0.145)
H13: at (-0.784, -1.319, -1.591)

Double bonds: O1=C2, N4=O5, N9=O10

Angles: O1–C2–C3 128°, O1–C2–O7 126°, C3–C2–O7 106°, C2–C3–N4 108°, C3–N4–O5 117°, C3–N4–O6 117°, O5–N4–O6 127°, C2–O7–O8 110°, O7–O8–N9 108°, O8–N9–O10 116°, O8–N9–O11 109°, O10–N9–O11 134°

Nc1ccc(C2=C[C@@H]2F)cc1:

N1: at (-0.890, 0.347, 3.451)
C2: at (-0.522, 0.244, 2.115)
C3: at (0.729, 0.705, 1.687)
C4: at (1.119, 0.554, 0.369)
C5: at (0.276, -0.067, -0.558)
C6: at (0.675, -0.235, -1.933)
C7: at (1.519, -0.059, -2.923)
C8: at (0.282, -0.769, -3.237)
F9: at (-0.711, -0.097, -3.952)
C10: at (-0.970, -0.528, -0.128)
C11: at (-1.366, -0.375, 1.190)
H12: at (-1.881, 0.325, 3.621)
H13: at (-0.436, 1.084, 3.963)
H14: at (1.394, 1.179, 2.398)
H15: at (2.085, 0.917, 0.049)
H16: at (2.446, 0.333, -3.297)
H17: at (0.214, -1.822, -3.482)
H18: at (-1.631, -1.001, -0.841)
H19: at (-2.334, -0.737, 1.511)

Double bond: C6=C7
Aromatic bonds: C2:C3, C2:C11, C3:C4, C4:C5, C5:C10, C10:C11

Angles: N1–C2–C3 120°, N1–C2–C11 121°, C3–C2–C11 119°, C2–C3–C4 120°, C3–C4–C5 121°, C4–C5–C6 121°, C4–C5–C10 119°, C6–C5–C10 120°, C5–C6–C7 152°, C5–C6–C8 145°, C7–C6–C8 63°, C6–C7–C8 63°, C6–C8–C7 53°, C6–C8–F9 118°, C7–C8–F9 119°, C5–C10–C11 121°, C2–C11–C10 120°